**Reaction thermochemistry (calculated, isolated molecules, 298.15 K, from a machine-learned potential, ±4 kJ/mol)**

reaction,type,heat of reaction (kJ/mol)
CC(=O)Oc1nc2ccc(C)cc2[nH]1 + chlorine (ClCl) = CC(=O)Oc1nc2ccc(CCl)cc2[nH]1 + hydrogen chloride (Cl),chlorination of a saturated carbon,-115.6
CC(=O)Oc1nc2ccc(C)cc2[nH]1 + nitric acid (O[N+](=O)[O-]) = CC(=O)Oc1nc2c([N+](=O)[O-])cc(C)cc2[nH]1 + water (O),nitration of the aromatic ring with nitric acid,-110.1
CC(=O)Oc1nc2ccc(C)cc2[nH]1 + water (O) = acetic acid (CC(=O)O) + Cc1ccc2nc(O)[nH]c2c1,hydrolysis of the C(=O)-O bond,-20.9
CC(=O)Oc1nc2ccc(C)cc2[nH]1 + chlorine (ClCl) = CC(=O)Oc1nc2cc(Cl)c(C)cc2[nH]1 + hydrogen chloride (Cl),chlorination of the aromatic ring,-124.1
CC(=O)Oc1nc2ccc(C3CC3)cc2[nH]1 + chlorine (ClCl) = CC(=O)Oc1nc2c(Cl)cc(C3CC3)cc2[nH]1 + hydrogen chloride (Cl),chlorination of the aromatic ring,-116.5
CC(=O)Oc1nc2ccc(C3CC3)cc2[nH]1 + chlorine (ClCl) = CC(=O)Oc1nc2cc(Cl)c(C3CC3)cc2[nH]1 + hydrogen chloride (Cl),chlorination of the aromatic ring,-120.4
CC(=O)Oc1nc2ccc(C3CC3)cc2[nH]1 + nitric acid (O[N+](=O)[O-]) = CC(=O)Oc1nc2ccc(C3CC3)c([N+](=O)[O-])c2[nH]1 + water (O),nitration of the aromatic ring with nitric acid,-121.9
CC(=O)Oc1nc2ccc(C3CC3)cc2[nH]1 + chlorine (ClCl) = CC(=O)Oc1nc2ccc(C3(Cl)CC3)cc2[nH]1 + hydrogen chloride (Cl),chlorination of a saturated carbon,-120.9
CC(=O)Oc1nc2ccc(CO)cc2[nH]1 + chlorine (ClCl) = O=C(CCl)Oc1nc2ccc(CO)cc2[nH]1 + hydrogen chloride (Cl),chlorination of a saturated carbon,-91.7
CC(=O)Oc1nc2ccc(CO)cc2[nH]1 + chlorine (ClCl) = CC(=O)Oc1nc2cc(Cl)c(CO)cc2[nH]1 + hydrogen chloride (Cl),chlorination of the aromatic ring,-122.2
CC(=O)Oc1nc2ccc(CO)cc2[nH]1 + nitric acid (O[N+](=O)[O-]) = CC(=O)Oc1nc2ccc(CO)c([N+](=O)[O-])c2[nH]1 + water (O),nitration of the aromatic ring with nitric acid,-128.9
CC(=O)Oc1nc2ccc(CO)cc2[nH]1 = CC(=O)Oc1nc2ccc(C=O)cc2[nH]1 + hydrogen ([H][H]),loss of hydrogen from the alcohol,52.2
CC(=O)Oc1nc2ccc(Cl)cc2[nH]1 + methane (C) = ethane (CC) + O=COc1nc2ccc(Cl)cc2[nH]1,exchange of groups with methane,47.0
CC(=O)Oc1nc2ccc(Cl)cc2[nH]1 + chlorine (ClCl) = CC(=O)Oc1nc2ccc(Cl)c(Cl)c2[nH]1 + hydrogen chloride (Cl),chlorination of the aromatic ring,-115.4
CC(=O)Oc1nc2ccc(Cl)cc2[nH]1 + chlorine (ClCl) = CC(=O)Oc1nc2cc(Cl)c(Cl)cc2[nH]1 + hydrogen chloride (Cl),chlorination of the aromatic ring,-111.0
CC(=O)Oc1nc2ccc(Cl)cc2[nH]1 + chlorine (ClCl) = O=C(CCl)Oc1nc2ccc(Cl)cc2[nH]1 + hydrogen chloride (Cl),chlorination of a saturated carbon,-91.1
CC(=O)Oc1nc2ccc(F)cc2[nH]1 + nitric acid (O[N+](=O)[O-]) = CC(=O)Oc1nc2ccc(F)c([N+](=O)[O-])c2[nH]1 + water (O),nitration of the aromatic ring with nitric acid,-104.9
CC(=O)Oc1nc2ccc(F)cc2[nH]1 + nitric acid (O[N+](=O)[O-]) = CC(=O)Oc1nc2c([N+](=O)[O-])cc(F)cc2[nH]1 + water (O),nitration of the aromatic ring with nitric acid,-103.0
CC(=O)Oc1nc2ccc(F)cc2[nH]1 + chlorine (ClCl) = O=C(CCl)Oc1nc2ccc(F)cc2[nH]1 + hydrogen chloride (Cl),chlorination of a saturated carbon,-91.3
CC(=O)Oc1nc2ccc(F)cc2[nH]1 + chlorine (ClCl) = CC(=O)Oc1nc2c(Cl)cc(F)cc2[nH]1 + hydrogen chloride (Cl),chlorination of the aromatic ring,-115.3
CC(=O)Oc1nc2ccc(N)cc2[nH]1 + chlorine (ClCl) = CC(=O)Oc1nc2c(Cl)cc(N)cc2[nH]1 + hydrogen chloride (Cl),chlorination of the aromatic ring,-118.9
CC(=O)Oc1nc2ccc(N)cc2[nH]1 + chlorine (ClCl) = Nc1ccc2nc(OC(=O)CCl)[nH]c2c1 + hydrogen chloride (Cl),chlorination of a saturated carbon,-92.5
CC(=O)Oc1nc2ccc(N)cc2[nH]1 + nitric acid (O[N+](=O)[O-]) = CC(=O)Oc1nc2cc([N+](=O)[O-])c(N)cc2[nH]1 + water (O),nitration of the aromatic ring with nitric acid,-132.7
CC(=O)Oc1nc2ccc(N)cc2[nH]1 + nitric acid (O[N+](=O)[O-]) = CC(=O)Oc1nc2c([N+](=O)[O-])cc(N)cc2[nH]1 + water (O),nitration of the aromatic ring with nitric acid,-110.6
CC(=O)Oc1nc2ccc(S(C)(=O)=O)cc2[nH]1 + methane (C) = ethane (CC) + CS(=O)(=O)c1ccc2nc(OC=O)[nH]c2c1,exchange of groups with methane,47.8
CC(=O)Oc1nc2ccc(S(C)(=O)=O)cc2[nH]1 + chlorine (ClCl) = CC(=O)Oc1nc2ccc(S(=O)(=O)CCl)cc2[nH]1 + hydrogen chloride (Cl),chlorination of a saturated carbon,-96.8
CC(=O)Oc1nc2ccc(S(C)(=O)=O)cc2[nH]1 + chlorine (ClCl) = CS(=O)(=O)c1ccc2nc(OC(=O)CCl)[nH]c2c1 + hydrogen chloride (Cl),chlorination of a saturated carbon,-90.2
CC(=O)Oc1nc2ccc(S(C)(=O)=O)cc2[nH]1 + chlorine (ClCl) = CC(=O)Oc1nc2cc(Cl)c(S(C)(=O)=O)cc2[nH]1 + hydrogen chloride (Cl),chlorination of the aromatic ring,-104.6
CC(=O)c1ccc2nc(C(=O)O)[nH]c2c1 + hydroxylamine (NO) = CC(=NO)c1ccc2nc(C(=O)O)[nH]c2c1 + water (O),oxime formation,-41.2
CC(=O)c1ccc2nc(C(=O)O)[nH]c2c1 + water (O) = CC(O)(O)c1ccc2nc(C(=O)O)[nH]c2c1,hydration of the carbonyl group,-13.9
CC(=O)c1ccc2nc(C(=O)O)[nH]c2c1 + nitric acid (O[N+](=O)[O-]) = CC(=O)c1cc([N+](=O)[O-])c2nc(C(=O)O)[nH]c2c1 + water (O),nitration of the aromatic ring with nitric acid,-102.6
CC(=O)c1ccc2nc(C(=O)O)[nH]c2c1 = CC(=O)c1ccc2nc[nH]c2c1 + carbon dioxide (O=C=O),loss of carbon dioxide,-14.6